Reaction enthalpies from bond strengths, calculated (gas phase, 298.15 K, bond dissociation enthalpies in kJ/mol, from a machine-learned potential, ±2 kJ/mol)

C=CN(C)Cc1ccc(F)cc1 + hydrogen chloride (Cl) → C=CN(C)C(Cl)c1ccc(F)cc1 + hydrogen ([H][H])
Broken: C-H in C=CN(C)Cc1ccc(F)cc1 348.7, Cl-H in hydrogen chloride (Cl) 431.1
Formed: C-Cl in C=CN(C)C(Cl)c1ccc(F)cc1 296.3, H-H in hydrogen ([H][H]) 435.4
ΔH = 779.8 - 731.7 = 48.1 kJ/mol